Reaction thermochemistry (computed, gas phase, 298.15 K, ±0.7 kcal/mol)

reaction: type; reaction enthalpy (kcal/mol)
COCNS(=O)(=O)CC(N)=O + ClCl ⇌ COCNS(=O)(=O)C(Cl)C(N)=O + Cl: chlorination of a saturated carbon; -23.1
COCNS(=O)(=O)CC(N)=O + C ⇌ CC(N)=O + COCNS(C)(=O)=O: exchange of groups with methane; 3.2
COCNS(=O)(=O)CC(N)=O + ClCl ⇌ COC(Cl)NS(=O)(=O)CC(N)=O + Cl: chlorination of a saturated carbon; -29.3
COCNS(=O)(=O)CC(N)=O + C ⇌ CCS(=O)(=O)NCOC + NC=O: exchange of groups with methane; 7.8
COCNS(=O)(=O)CC1CC1 + [H][H] ⇌ CCCCS(=O)(=O)NCOC: opening of the three-membered ring with hydrogen; -35.2
COCNS(=O)(=O)CC1CC1 + [H][H] ⇌ COCNS(=O)(=O)CC(C)C: opening of the three-membered ring with hydrogen; -36.8
COCNS(=O)(=O)CC1CC1 + ClCl ⇌ O=S(=O)(CC1CC1)NCOCCl + Cl: chlorination of a saturated carbon; -30.7
COCNS(=O)(=O)CC1CC1 + ClCl ⇌ COCNS(=O)(=O)CC1CC1Cl + Cl: chlorination of a saturated carbon; -28.5
COCNS(=O)(=O)CC=O + NO ⇌ COCNS(=O)(=O)CC=NO + O: oxime formation; -13.3
COCNS(=O)(=O)CC=O + C ⇌ C=O + CCS(=O)(=O)NCOC: exchange of groups with methane; 6.6
COCNS(=O)(=O)CC=O + C ⇌ CC=O + COCNS(C)(=O)=O: exchange of groups with methane; -0.5
COCNS(=O)(=O)CC=O + CO ⇌ COCNS(=O)(=O)CC(O)OC: addition of methanol to the carbonyl group; -12.7
COCNS(=O)(=O)CCN + ClCl ⇌ COC(Cl)NS(=O)(=O)CCN + Cl: chlorination of a saturated carbon; -32.0
COCNS(=O)(=O)CCN + C ⇌ CCS(=O)(=O)NCOC + CN: exchange of groups with methane; 3.8
COCNS(=O)(=O)CCN + C ⇌ CCN + COCNS(C)(=O)=O: exchange of groups with methane; 3.2
COCNS(=O)(=O)CCN + ClCl ⇌ NCCS(=O)(=O)NCOCCl + Cl: chlorination of a saturated carbon; -31.9